Geometry, calculated (gas phase, Å, at the energy minimum):

C=CCCCCCS, C7H14S

Rotational constants (GHz): 4.779, 0.479, 0.452

22
C=CCCCCCS
C -0.238 2.746 -0.743
C 0.023 1.343 -1.263
C -0.417 -2.276 1.365
C 0.513 -1.062 -0.639
H 1.101 0.677 0.473
H -1.105 2.763 -0.085
H 1.617 -1.723 1.094
H 1.372 -1.048 -1.313
C -0.450 -2.035 2.674
C 0.250 0.349 -0.132
H -0.616 0.344 0.535
H 0.615 3.100 -0.163
H -1.312 -2.649 0.875
H -1.547 3.451 -2.590
H -0.342 -1.400 -1.232
H 0.889 1.363 -1.927
H -0.828 1.021 -1.870
H 1.068 -3.020 0.045
C 0.776 -2.064 0.487
H 0.422 -1.660 3.195
H -1.342 -2.209 3.259
S -0.450 3.989 -2.046

COC(=O)c1nc(C#N)co1, C6H4N2O3

Rotational constants (GHz): 3.096, 0.601, 0.505

15
COC(=O)c1nc(C#N)co1
N -0.366 -1.199 0.234
H -1.246 3.181 -1.202
H -0.182 2.610 -2.500
O 1.380 -0.217 1.212
C 0.188 1.175 -0.356
C 0.348 -0.128 0.341
H -1.919 2.191 -2.530
C 0.242 -2.083 1.112
C -1.056 2.372 -1.901
C 1.303 -1.472 1.699
O -0.843 1.144 -1.188
H 2.036 -1.775 2.422
N -0.581 -4.497 1.504
C -0.223 -3.413 1.319
O 0.919 2.110 -0.164

Fc1ccc([C@H]2C[C@@H]2/C=C\C2CCC2)cc1, C15H17F

Rotational constants (GHz): 0.890, 0.252, 0.205

33
Fc1ccc([C@H]2C[C@@H]2/C=C\C2CCC2)cc1
H 1.495 -3.311 -0.145
H -0.288 -2.593 -1.868
C 1.408 -2.347 0.335
C 2.422 2.477 0.414
H -4.295 2.028 -0.492
C -1.969 -1.541 -1.198
C 0.254 -1.464 -0.083
C -3.801 1.198 0.007
H -4.356 -0.241 -1.538
C 1.812 1.346 -0.114
H 5.007 0.988 2.026
H -2.094 1.204 -1.364
H -0.156 -0.836 0.696
C 4.114 1.070 1.424
C -2.322 0.923 -0.336
C 3.566 2.313 1.176
C 2.335 0.071 0.113
C -0.689 -1.920 -1.116
H -2.568 -1.916 -2.021
C -4.122 -0.233 -0.473
H -4.876 -0.805 0.063
H 0.913 1.451 -0.706
H 2.025 3.468 0.250
H 1.898 -1.297 -1.531
C 1.674 -1.123 -0.485
C 3.488 -0.050 0.886
C -2.638 -0.596 -0.251
H -2.498 -0.924 0.782
F 4.160 3.401 1.695
H 3.902 -1.033 1.069
H 1.691 -2.323 1.377
H -1.551 1.319 0.324
H -3.943 1.293 1.083

OB(O)c1cc([SiH3])on1, C3H6BNO3Si

Rotational constants (GHz): 4.083, 0.664, 0.575

15
OB(O)c1cc([SiH3])on1
C -0.367 0.406 0.429
H 0.334 -0.818 -3.295
O 1.253 -1.097 0.377
H -2.121 1.469 -3.134
C -0.124 -0.026 -0.906
H 0.607 -1.681 3.548
H -1.092 1.128 0.760
O -1.782 1.292 -2.254
H 2.270 0.037 3.266
Si 0.867 -0.332 3.019
B -0.786 0.372 -2.269
C 0.519 -0.293 1.188
O -0.376 -0.187 -3.435
H -0.041 0.648 3.637
N 0.839 -0.918 -0.932

O=C(N[C@H]1C[C@@H]2OC[C@H]3CCCCC[C@@]32O1)c1ccncn1, C16H21N3O3

Rotational constants (GHz): 0.591, 0.138, 0.134

43
O=C(N[C@H]1C[C@@H]2OC[C@H]3CCCCC[C@@]32O1)c1ccncn1
H -1.454 -4.020 1.383
C 0.156 -2.729 0.578
C 0.703 -3.021 -0.800
H -2.223 2.808 -4.504
N -0.613 1.699 -0.328
H 3.518 -1.580 2.237
H -1.735 5.554 -0.570
C -1.011 0.494 1.844
C 2.958 -2.643 0.458
O 0.608 -0.184 0.128
H 4.019 -2.651 0.201
H -2.685 6.483 -2.733
H 2.771 -3.601 0.952
C 1.405 -1.248 2.109
O -1.681 -2.053 1.948
H -1.922 1.083 1.791
H 0.776 1.608 1.191
C -1.483 3.621 -1.461
C -2.118 3.429 -3.625
C -2.370 5.452 -2.647
H 2.694 -3.143 -1.619
C 2.172 -2.554 -0.864
H 1.440 -0.292 2.634
H 2.198 -1.517 -1.200
O -0.757 3.657 0.809
H 0.119 -2.516 -1.572
H -0.582 0.574 2.839
H 3.032 -0.557 0.905
H -0.744 1.248 -1.220
N -1.612 2.844 -2.540
H 0.638 -4.094 -0.997
H -1.983 -2.920 0.086
N -2.508 4.697 -3.740
H -1.578 -0.832 0.349
H 1.194 -2.017 2.854
H 0.749 -3.321 1.271
C -1.115 -0.917 1.346
C 0.323 -1.268 1.039
C -1.854 4.955 -1.459
C -1.318 -3.034 0.949
C -0.914 3.003 -0.212
C 0.008 0.973 0.748
C 2.776 -1.471 1.444